# Computed tautomers (isolated molecules, 298.15 K, ±0.4 to 0.9 kcal/mol)

tautomer A                         tautomer B                         ΔH (A to B) (kcal/mol)  ΔG (A to B) (kcal/mol)
C#CC1CCC(=C(O)OC)N(CCCc2ccccc2)C1  C#CC1CCC(C(=O)OC)N(CCCc2ccccc2)C1  -25.7                   -25.1
C=CCC(O)=NCCO                      C=CCC(=O)NCCO                      -13.1                   -13.3
C=CC=C(O)NCCO                      C=CCC(=O)NCCO                      -19.9                   -19.6